# Electron affinities of radicals (computed, isolated molecules, 298.15 K, ±0.4 kcal/mol)

| radical | anion | electron affinity (kcal/mol) |
| --- | --- | --- |
| C=CCPC[O] | C=CCPC[O-] | 48.0 |